**Computed isomers (gas phase, 298.15 K)**

**C15H25N2O2PS (±4 kJ/mol)**

isomer: ΔH relative to the lowest isomer listed (kJ/mol)
- CC(C)[C@]1(NC(=O)Nc2ccsc2P(C)C)CCCCO1: 0
- CCO[C@H]1C[C@H]2Cc3nscc3N[C@@H]2C[C@@](O)(P(C)C)C1: 99

**C11H17NO4S (±1.1 kJ/mol)**

- C=C(C(C)=O)C(=O)[C@]1(C[C@@H](O)CO)CNCS1: 0
- C=C(C(C)=O)C(=O)[C@]1(C[C@H](O)CO)CNCS1: 8